## Calculated conformers (gas phase, atoms numbered as in the SMILES, hydrogens last, machine-learned potential, ±0.1 kcal/mol)

### CCO[C@]12CCC[C@H]1CCC[C@@H](N(C)C)[C@@H]2Cl

| conformer | shape | ΔE (kcal/mol) |
| --- | --- | --- |
| 1 | C1-C2-O3-C4 170°; C2-O3-C4-C5 -73°; C11-C12-N13-C14 -178° | 0.00 |
| 2 | C1-C2-O3-C4 -173°; C2-O3-C4-C5 -26°; C11-C12-N13-C14 -176° | 0.55 |
| 3 | C1-C2-O3-C4 171°; C2-O3-C4-C5 -65°; C11-C12-N13-C14 71° | 1.87 |
| 4 | C1-C2-O3-C4 -180°; C2-O3-C4-C5 45°; C11-C12-N13-C14 81° | 2.23 |
| 5 | C1-C2-O3-C4 -175°; C2-O3-C4-C5 63°; C11-C12-N13-C14 -76° | 2.93 |

### CCO[C@]12CCC[C@H]1OC[C@@H]2Oc1nccc2ccccc12

| conformer | shape | ΔE (kcal/mol) |
| --- | --- | --- |
| 1 | C1-C2-O3-C4 179°; C2-O3-C4-C5 -70°; C10-C11-O12-C13 82°; C11-O12-C13-N14 0° | 0.00 |
| 2 | C1-C2-O3-C4 -160°; C2-O3-C4-C5 -53°; C10-C11-O12-C13 154°; C11-O12-C13-N14 -15° | 0.31 |
| 3 | C1-C2-O3-C4 -163°; C2-O3-C4-C5 -47°; C10-C11-O12-C13 157°; C11-O12-C13-N14 -13° | 0.74 |
| 4 | C1-C2-O3-C4 179°; C2-O3-C4-C5 70°; C10-C11-O12-C13 163°; C11-O12-C13-N14 -27° | 2.53 |

### CCO[C@]12CCC[C@@H]1OC[C@H]2Oc1nccc2ccccc12

| conformer | shape | ΔE (kcal/mol) |
| --- | --- | --- |
| 1 | C1-C2-O3-C4 -156°; C2-O3-C4-C5 -61°; C10-C11-O12-C13 -167°; C11-O12-C13-N14 2° | 0.00 |
| 2 | C1-C2-O3-C4 132°; C2-O3-C4-C5 -74°; C10-C11-O12-C13 -168°; C11-O12-C13-N14 3° | 0.72 |
| 3 | C1-C2-O3-C4 163°; C2-O3-C4-C5 -76°; C10-C11-O12-C13 -166°; C11-O12-C13-N14 1° | 0.72 |
| 4 | C1-C2-O3-C4 -163°; C2-O3-C4-C5 -61°; C10-C11-O12-C13 -76°; C11-O12-C13-N14 0° | 1.02 |
| 5 | C1-C2-O3-C4 165°; C2-O3-C4-C5 -75°; C10-C11-O12-C13 -78°; C11-O12-C13-N14 0° | 1.48 |